## Deprotonation enthalpies of CC(=O)OCC(=O)OCC#N, computed (isolated molecules, 298.15 K, from a machine-learned potential, ±0.5 kcal/mol)

ion formed: atom, deprotonation enthalpy (kcal/mol)
CC(=O)O[CH-]C(=O)OCC#N: C, 352.1
[CH2-]C(=O)OCC(=O)OCC#N: C, 358.1
CC(=O)OCC(=O)O[CH-]C#N: C, 361.2